Conformers (computed, gas phase, atoms numbered as in the SMILES, hydrogens last, machine-learned potential, ±0.4 kJ/mol):

C#Cc1ccc(/N=C/N2CCC[C@H]2O)nc1:

conformer: shape | relative energy (kJ/mol)
1: C5-C6-N7-C8 -171°; N7-C8-N9-C10 -167°; C12-C13-O14-H28 174°; hydrogen bond O14-H···N7 2.16 Å | 0.0
2: C5-C6-N7-C8 -168°; N7-C8-N9-C10 -173°; C12-C13-O14-H28 176°; hydrogen bond O14-H···N7 2.12 Å | 0.9
3: C5-C6-N7-C8 164°; N7-C8-N9-C10 -4°; C12-C13-O14-H28 63° | 13.5
4: C5-C6-N7-C8 165°; N7-C8-N9-C10 -8°; C12-C13-O14-H28 57° | 17.4

C#Cc1ccc(/N=C\N2CCC[C@H]2O)nc1:

1: C5-C6-N7-C8 -132°; N7-C8-N9-C10 178°; C12-C13-O14-H28 -178°; hydrogen bond O14-H···N15 1.88 Å | 0.0
2: C5-C6-N7-C8 -134°; N7-C8-N9-C10 179°; C12-C13-O14-H28 -176°; hydrogen bond O14-H···N15 1.86 Å | 5.3
3: C5-C6-N7-C8 134°; N7-C8-N9-C10 -15°; C12-C13-O14-H28 163° | 15.5
4: C5-C6-N7-C8 -130°; N7-C8-N9-C10 5°; C12-C13-O14-H28 174° | 17.4
5: C5-C6-N7-C8 -134°; N7-C8-N9-C10 11°; C12-C13-O14-H28 -76° | 20.8

C#CC(=C=O)CSC:

1: C2-C3-C6-S7 -67°; C3-C6-S7-C8 -65° | 0.0
2: C2-C3-C6-S7 -91°; C3-C6-S7-C8 62° | 2.7
3: C2-C3-C6-S7 75°; C3-C6-S7-C8 -173° | 6.3